Conformers, calculated (isolated molecules, atoms numbered as in the SMILES, hydrogens last, ±0.1 kcal/mol):

CC[C@H](N)[C@]12CCC[C@H]1C[C@H](N(C)C)[C@H](O)CCC2

conformer: shape | relative energy (kcal/mol)
- 1: C1-C2-C3-N4 -56°; C2-C3-N4-H26 -58°; C2-C3-C5-C6 65°; C10-C11-N12-C13 -58°; C11-C15-O16-H45 176° | 0.00
- 2: C1-C2-C3-N4 53°; C2-C3-N4-H26 20°; C2-C3-C5-C6 -61°; C10-C11-N12-C13 163°; C11-C15-O16-H45 -72°; hydrogen bond O16-H···N4 1.96 Å | 0.54
- 3: C1-C2-C3-N4 -70°; C2-C3-N4-H26 44°; C2-C3-C5-C6 -83°; C10-C11-N12-C13 -65°; C11-C15-O16-H45 -97° | 0.78
- 4: C1-C2-C3-N4 -174°; C2-C3-N4-H26 -58°; C2-C3-C5-C6 -77°; C10-C11-N12-C13 -49°; C11-C15-O16-H45 -10°; hydrogen bond O16-H···N12 1.87 Å | 0.94
- 5: C1-C2-C3-N4 -168°; C2-C3-N4-H26 -63°; C2-C3-C5-C6 -83°; C10-C11-N12-C13 179°; C11-C15-O16-H45 55° | 0.98

CC[C@H](N)[C@]12CCC[C@H]1C[C@@H](N(C)C)[C@@H](O)CCC2

- 1: C1-C2-C3-N4 -162°; C2-C3-N4-H26 169°; C2-C3-C5-C6 48°; C10-C11-N12-C13 -179°; C11-C15-O16-H45 -28°; hydrogen bond O16-H···N12 2.15 Å | 0.00
- 2: C1-C2-C3-N4 -57°; C2-C3-N4-H26 67°; C2-C3-C5-C6 -49°; C10-C11-N12-C13 -62°; C11-C15-O16-H45 -23°; hydrogen bond O16-H···N12 2.10 Å | 0.11
- 3: C1-C2-C3-N4 -71°; C2-C3-N4-H26 47°; C2-C3-C5-C6 -78°; C10-C11-N12-C13 47°; C11-C15-O16-H45 -175° | 1.27
- 4: C1-C2-C3-N4 -66°; C2-C3-N4-H26 -68°; C2-C3-C5-C6 52°; C10-C11-N12-C13 174°; C11-C15-O16-H45 169° | 2.09

CC[C@H](N)[C@]12CCC[C@@H]1C[C@H](N(C)C)[C@H](O)CCC2

- 1: C1-C2-C3-N4 -74°; C2-C3-N4-H26 146°; C2-C3-C5-C6 -75°; C10-C11-N12-C13 -72°; C11-C15-O16-H45 -70°; hydrogen bond O16-H···N4 1.91 Å | 0.00
- 2: C1-C2-C3-N4 -71°; C2-C3-N4-H26 47°; C2-C3-C5-C6 -75°; C10-C11-N12-C13 -49°; C11-C15-O16-H45 -12°; hydrogen bond O16-H···N12 1.89 Å | 0.61
- 3: C1-C2-C3-N4 -62°; C2-C3-N4-H26 177°; C2-C3-C5-C6 63°; C10-C11-N12-C13 -55°; C11-C15-O16-H45 -18°; hydrogen bond O16-H···N12 1.95 Å | 1.26
- 4: C1-C2-C3-N4 -73°; C2-C3-N4-H26 151°; C2-C3-C5-C6 -74°; C10-C11-N12-C13 -53°; C11-C15-O16-H45 -19°; hydrogen bond O16-H···N12 1.94 Å | 3.25
- 5: C1-C2-C3-N4 -67°; C2-C3-N4-H26 55°; C2-C3-C5-C6 167°; C10-C11-N12-C13 -49°; C11-C15-O16-H45 -10°; hydrogen bond O16-H···N12 1.89 Å | 3.63

Nc1cc(F)nc(/C=C/N2CC[C@H]3CC[C@@H]4CC[C@]34C2)c1S

- 1: H23-N1-C2-C3 -161°; N6-C7-C8-C9 0°; C8-C9-N10-C11 154°; C7-C21-S22-H44 -108° | 0.00
- 2: H23-N1-C2-C3 -22°; N6-C7-C8-C9 2°; C8-C9-N10-C11 -9°; C7-C21-S22-H44 -108° | 0.27
- 3: H23-N1-C2-C3 164°; N6-C7-C8-C9 0°; C8-C9-N10-C11 4°; C7-C21-S22-H44 -74° | 2.04
- 4: H23-N1-C2-C3 22°; N6-C7-C8-C9 -3°; C8-C9-N10-C11 -4°; C7-C21-S22-H44 -72° | 2.62